Calculated torsional energies (isolated molecules, the rest relaxed at each angle, atoms numbered as in the SMILES, hydrogens last, ±0.4 kJ/mol):

C[C@@H](C#N)S(C)(=O)=O:

| C1-C2-S5-C6 angle (degrees) | torsional energy (kJ/mol) |
| --- | --- |
| 0 | 28 |
| 60 | 13 |
| 120 | 22 |
| 180 | 0 |
| 240 | 12 |
| 300 | 3 |

O=C1NC(=O)[C@@H](CF)N1:

| C4-C6-C7-F8 angle (degrees) | torsional energy (kJ/mol) |
| --- | --- |
| 0 | 31 |
| 60 | 3 |
| 120 | 21 |
| 180 | 0 |
| 240 | 16 |
| 300 | 16 |

C[S@@](=O)C=O:

| C1-S2-C4-O5 angle (degrees) | torsional energy (kJ/mol) |
| --- | --- |
| 0 | 9 |
| 60 | 0 |
| 120 | 8 |
| 180 | 22 |
| 240 | 9 |
| 300 | 22 |